Electron affinities of radicals (computed, isolated molecules, 298.15 K, machine-learned potential, ±0.5 kcal/mol):

radical,anion,electron affinity (kcal/mol)
NC[N]C(=O)NC(=O)O,NC[N-]C(=O)NC(=O)O,84.7
NCNC(=O)[N]C(=O)O,NCNC(=O)[N-]C(=O)O,92.6
NCNC(=O)NC([O])=O,NCNC(=O)NC(=O)[O-],100.4
NC[N]C(=O)NCCl,NC[N-]C(=O)NCCl,69.6